Bonds broken and formed, computed (gas phase, 298.15 K, bond dissociation enthalpies in kcal/mol, ±0.5 kcal/mol)

CC#CCC(O)(O)C(C)C + methane, C → ethane, CC + CC#CCC(O)(O)CC: ΔH 3.8 kcal/mol
  broken: C-C in CC#CCC(O)(O)C(C)C 88.9, C-H in methane, C 104.7
  formed: C-C in ethane, CC 90.0, C-H in CC#CCC(O)(O)CC 99.8

CN(C)C(C#N)CC(F)F + hydrogen, [H][H] → hydrogen cyanide, C#N + CN(C)CCC(F)F: ΔH -3.4 kcal/mol
  broken: C-C in CN(C)C(C#N)CC(F)F 111.3, H-H in hydrogen, [H][H] 104.1
  formed: C-H in hydrogen cyanide, C#N 126.3, C-H in CN(C)CCC(F)F 92.5